Calculated geometry and vibrations (gas phase, Å, at the energy minimum)

C=CC[P@H]Cc1ccc(Cl)cc1, C10H12ClP

Frequencies (harmonic, cm-1): 23, 44, 58, 110, 114, 139, 222, 260, 300, 332, 368, 399, 402, 417, 509, 593, 625, 642, 682, 713, 727, 767, 804, 834, 842, 870, 894, 929, 934, 954, 966, 982, 1020, 1036, 1106, 1113, 1120, 1151, 1197, 1211, 1234, 1243, 1256, 1310, 1324, 1337, 1435, 1440, 1466, 1469, 1530, 1620, 1645, 1684, 2381, 3037, 3046, 3088, 3106, 3139, 3148, 3180, 3186, 3210, 3212, 3236
Zero-point energy: 498.7 kJ/mol
Entropy at 298.15 K (vibrations below 60 cm^-1 counted as 60): 468.1 J/(mol K)
Rotational constants (GHz): 1.403, 0.343, 0.302

24
C10H12ClP
H -1.06 0.57 -3.20
H 1.36 2.25 0.39
C 0.61 1.51 0.09
H -0.97 -0.13 1.57
C 2.52 -1.66 0.95
H 2.94 0.13 -0.13
C -0.96 0.57 -2.11
H 0.13 2.78 -1.97
C 0.31 -1.81 1.91
C 0.94 0.16 0.66
P 0.62 1.47 -1.77
H -0.36 1.85 0.46
C 0.00 -0.56 1.39
C -2.92 0.55 -0.56
C 1.56 -2.35 1.68
H -2.43 2.17 -1.78
C -2.18 1.16 -1.47
C 2.20 -0.41 0.44
H -3.78 1.03 -0.12
H -2.69 -0.46 -0.24
H 3.49 -2.09 0.79
Cl 1.95 -3.92 2.33
H -0.83 -0.46 -1.80
H -0.42 -2.37 2.48

C=CC[P@H]F, C3H6FP

Frequencies (harmonic, cm-1): 67, 107, 229, 331, 405, 592, 710, 764, 824, 930, 932, 956, 974, 1011, 1096, 1227, 1248, 1325, 1435, 1466, 1689, 2362, 3026, 3089, 3146, 3157, 3241
Zero-point energy: 217.4 kJ/mol
Entropy at 298.15 K (vibrations below 60 cm^-1 counted as 60): 332.9 J/(mol K)
Rotational constants (GHz): 7.473, 2.544, 2.086

11
C3H6FP
H 0.20 -2.11 -0.52
H -1.00 2.14 0.17
H 0.70 -1.39 -2.15
H 0.90 0.81 -1.13
H 1.08 0.85 1.37
H 0.24 -0.69 1.48
C 0.30 0.23 0.90
F -2.27 0.27 0.34
C 0.50 -1.24 -1.10
P -1.25 1.17 1.18
C 0.61 -0.04 -0.53